Distorted molecules, calculated positions (Å) and forces (eV/Å, ±0.009). Atoms in the order of the SMILES, hydrogens last

## OB(O)[C@@H](O)CC1CC1

Energy above the relaxed shape: 1.022 eV

atom x y z Fx Fy Fz
O1 3.079 -0.763 -0.500 4.261 0.102 -1.123
B2 2.427 -0.306 0.544 -2.550 -0.451 0.060
O3 2.980 0.408 1.507 2.850 -0.034 -0.782
C4 0.871 -0.618 0.553 0.483 -0.754 1.204
O5 0.436 -0.048 1.825 -1.296 -0.315 -0.931
C6 0.128 -0.101 -0.635 0.162 2.932 -0.425
C7 -1.358 -0.320 -0.527 1.072 1.494 -2.353
C8 -2.323 0.486 -1.432 2.606 0.706 2.828
C9 -2.289 0.610 0.078 -1.332 1.451 2.179
H10 4.059 -0.490 -0.387 -2.301 -0.783 -0.576
H11 2.364 0.748 2.091 -1.934 0.846 1.867
H12 0.665 -1.709 0.560 0.341 0.256 0.283
H13 -0.536 -0.107 1.778 0.613 0.220 0.420
H14 0.553 -0.544 -1.564 -0.348 0.298 0.634
H15 0.309 1.050 -0.662 -0.233 -1.682 -0.282
H16 -1.553 -1.314 -0.556 -0.992 -2.913 0.356
H17 -3.109 0.047 -1.878 -2.495 -1.739 -1.164
H18 -1.946 1.306 -1.962 0.733 0.925 -0.594
H19 -1.780 1.548 0.514 -1.223 -1.474 -0.693
H20 -3.181 0.184 0.669 1.582 0.913 -0.908

Bond to hydrogen, length, relaxed length, force on H away from its neighbour:
O1–H10 1.024 0.959 -2.475
O3–H11 0.914 0.963 2.810
C4–H12 1.110 1.098 -0.313
O5–H13 0.975 0.959 -0.645
C6–H14 1.114 1.092 -0.780
C6–H15 1.165 1.095 -1.691
C7–H16 1.013 1.083 3.038
C8–H17 1.005 1.079 3.228
C8–H18 1.047 1.080 1.290
C9–H19 1.153 1.082 -2.001
C9–H20 1.152 1.079 -2.029

## CS(=O)(=O)CNC(=O)[C@@H](N)c1ccc(C#N)cc1

Energy above the relaxed shape: 6.322 eV

atom x y z Fx Fy Fz
C1 1.719 0.041 -1.643 6.622 -3.907 -4.139
S2 2.602 1.255 -0.859 -0.767 2.988 -0.781
O3 1.613 2.315 -0.768 0.515 -0.059 0.599
O4 3.820 1.564 -1.564 -0.386 -0.841 0.778
C5 2.906 0.696 0.795 0.524 -3.886 0.054
N6 1.705 0.553 1.545 -0.514 -2.540 -0.650
C7 0.965 -0.620 1.509 7.711 -4.268 -3.084
O8 1.544 -1.781 1.041 -3.325 5.697 2.318
C9 -0.333 -0.506 1.985 -8.278 0.088 2.198
N10 -0.638 0.752 2.822 -1.270 -0.657 -1.537
C11 -1.379 -0.296 0.716 2.175 -8.572 1.890
C12 -1.777 -1.628 0.116 0.516 2.136 3.385
C13 -2.501 -1.639 -1.012 1.814 -0.358 1.470
C14 -2.555 -0.408 -1.579 -3.880 -0.534 -6.093
C15 -3.310 -0.483 -2.860 -4.416 0.937 -9.880
N16 -3.904 -0.461 -4.072 4.993 -0.285 10.366
C17 -2.092 0.787 -1.201 -0.893 0.574 -0.837
C18 -1.505 0.764 -0.020 4.014 6.150 3.930
H19 0.907 -0.393 -1.319 -4.439 -1.305 2.474
H20 2.488 -1.022 -1.712 -1.890 3.070 0.249
H21 1.622 0.276 -2.722 0.090 0.447 0.755
H22 3.375 -0.385 0.755 -0.809 2.078 -0.143
H23 3.581 1.320 1.302 0.907 1.160 0.230
H24 1.141 1.329 1.724 -0.784 1.688 0.417
H25 -0.766 -1.501 2.545 1.520 2.252 -1.488
H26 -0.300 0.679 3.749 0.506 -0.266 0.956
H27 -1.695 0.887 2.900 2.080 -0.491 -0.321
H28 -1.637 -2.556 0.638 0.467 -0.053 0.415
H29 -2.706 -2.590 -1.421 -0.869 -0.369 -0.904
H30 -2.224 1.714 -1.671 -0.263 0.625 -1.160
H31 -0.913 1.682 0.462 -1.669 -1.500 -1.470

Bond to hydrogen, length, relaxed length, force on H away from its neighbour:
C1–H19 0.976 1.087 5.094
C1–H20 1.314 1.085 -3.603
C1–H21 1.109 1.088 -0.648
C5–H22 1.179 1.087 -2.222
C5–H23 1.050 1.089 1.384
N6–H24 0.976 1.010 1.872
C9–H25 1.221 1.092 -3.056
N10–H26 0.989 1.011 1.088
N10–H27 1.068 1.011 -2.143
C12–H28 1.074 1.080 0.308
C13–H29 1.055 1.081 0.852
C17–H30 1.048 1.080 1.107
C18–H31 1.194 1.081 -2.574

## N=C(C[C@@H]1CO1)OCC1CC1

Energy above the relaxed shape: 1.629 eV

atom x y z Fx Fy Fz
N1 0.933 -0.658 1.437 -1.659 1.420 -1.690
C2 0.285 0.282 0.789 3.656 -6.078 -1.995
C3 0.011 1.583 1.160 0.261 5.510 2.640
C4 -0.072 1.736 2.690 -0.226 1.470 -0.564
C5 0.286 3.034 3.351 -1.591 -4.567 2.759
O6 1.111 1.813 3.438 0.208 0.610 -0.331
O7 0.068 0.049 -0.553 -1.761 3.142 1.644
C8 0.382 -1.135 -1.084 2.877 -4.381 0.618
C9 0.002 -1.261 -2.491 -1.717 2.024 -3.186
C10 -0.318 -2.564 -3.144 -0.104 -0.100 -0.659
C11 -1.517 -1.658 -2.863 3.258 -2.016 4.627
H12 1.159 -0.305 2.337 0.178 0.212 1.179
H13 -0.931 1.927 0.758 -0.245 0.142 -0.276
H14 0.806 2.385 0.902 -1.012 -1.610 -0.321
H15 -0.855 1.163 3.117 -0.555 -0.545 0.615
H16 0.658 3.800 2.847 1.803 2.972 -2.414
H17 -0.111 3.285 4.342 -0.174 -0.189 -0.612
H18 1.508 -1.325 -0.987 -1.063 0.447 -0.205
H19 0.019 -2.022 -0.490 -0.264 0.870 -0.367
H20 0.395 -0.421 -3.172 -0.453 -1.481 1.090
H21 -0.167 -3.450 -2.556 -0.224 -0.202 0.359
H22 -0.044 -2.778 -4.199 -0.136 0.633 0.825
H23 -2.031 -1.237 -3.618 -1.402 1.511 -2.361
H24 -2.062 -1.898 -1.908 0.345 0.206 -1.377

Bond to hydrogen, length, relaxed length, force on H away from its neighbour:
N1–H12 0.993 1.015 1.185
C3–H13 1.080 1.090 0.362
C3–H14 1.158 1.091 -1.738
C4–H15 1.060 1.086 0.952
C5–H16 0.990 1.083 4.208
C5–H17 1.097 1.082 -0.533
C8–H18 1.146 1.091 -1.136
C8–H19 1.128 1.090 -0.793
C9–H20 1.151 1.081 -1.881
C10–H21 1.074 1.079 0.332
C10–H22 1.111 1.078 -0.939
C11–H23 1.006 1.079 3.121
C11–H24 1.125 1.080 -1.379

## CN(C)CC(=O)/C=C(/O)Oc1ccccc1

Energy above the relaxed shape: 1.573 eV

atom x y z Fx Fy Fz
C1 -2.386 -0.265 -1.364 0.053 -1.288 0.415
N2 -1.113 0.404 -1.261 -0.517 -3.687 1.839
C3 -1.221 1.652 -0.719 0.287 3.299 0.101
C4 -0.250 0.208 -2.352 -1.707 3.529 -1.910
C5 0.067 -1.161 -2.696 0.552 -1.843 -0.323
O6 -0.328 -1.624 -3.769 0.560 0.057 1.023
C7 0.809 -1.978 -1.728 -0.589 -1.473 -1.167
C8 1.387 -1.647 -0.584 0.287 2.806 -0.201
O9 1.908 -2.542 0.237 -0.564 -0.798 -0.188
O10 1.630 -0.286 -0.238 -0.881 -2.078 0.113
C11 1.128 0.090 1.028 1.160 -0.772 -2.067
C12 1.842 1.082 1.593 1.089 2.277 -0.476
C13 1.452 1.661 2.786 -1.756 -3.162 0.160
C14 0.456 0.942 3.486 -0.278 0.867 0.267
C15 -0.183 -0.201 2.878 2.062 4.498 1.943
C16 0.067 -0.529 1.624 1.227 -1.138 -1.630
H17 -2.230 -1.366 -1.620 -0.409 1.527 0.108
H18 -3.072 0.235 -2.049 -0.013 -0.109 -0.659
H19 -2.912 -0.216 -0.400 0.350 -0.161 -0.055
H20 -0.263 2.141 -0.507 0.097 -0.396 0.003
H21 -1.808 1.736 0.183 -0.132 -0.606 0.445
H22 -1.716 2.340 -1.405 -0.311 0.523 -0.435
H23 0.590 0.883 -2.161 0.227 -0.480 -0.499
H24 -0.848 0.537 -3.270 1.112 0.188 0.432
H25 0.855 -3.041 -1.980 -0.014 0.357 0.108
H26 2.565 -2.088 0.727 1.106 0.455 1.021
H27 2.632 1.564 1.008 -0.182 -0.414 0.164
H28 1.967 2.487 3.129 0.649 1.499 0.956
H29 0.114 1.375 4.463 0.254 -0.897 -0.981
H30 -0.941 -0.612 3.370 -2.886 -1.883 2.118
H31 -0.334 -1.397 1.187 -0.832 -0.698 -0.624

Bond to hydrogen, length, relaxed length, force on H away from its neighbour:
C1–H17 1.141 1.089 -1.554
C1–H18 1.091 1.100 0.372
C1–H19 1.099 1.089 -0.223
C3–H20 1.096 1.089 -0.091
C3–H21 1.079 1.090 0.396
C3–H22 1.090 1.101 0.745
C4–H23 1.094 1.091 -0.209
C4–H24 1.144 1.098 -0.874
C7–H25 1.093 1.080 -0.373
O9–H26 0.937 0.962 1.530
C12–H27 1.095 1.081 -0.401
C13–H28 1.032 1.080 1.841
C14–H29 1.122 1.080 -1.278
C15–H30 0.993 1.082 4.033
C16–H31 1.051 1.080 1.153

## C/C=C/C=C/Br

Energy above the relaxed shape: 0.420 eV

atom x y z Fx Fy Fz
C1 0.828 -2.020 1.066 2.780 3.980 0.565
C2 0.743 -0.493 0.649 -0.473 -2.209 0.268
C3 -0.249 -0.031 -0.134 1.343 0.122 0.666
C4 -0.286 1.351 -0.509 -2.174 1.556 -1.999
C5 -1.295 1.806 -1.357 3.404 0.987 2.216
Br6 -1.375 3.647 -1.864 -0.052 -0.643 0.098
H7 0.791 -2.045 2.147 0.042 -0.298 0.206
H8 0.058 -2.533 0.658 -2.308 -1.663 -1.263
H9 1.803 -2.393 0.724 -0.364 -0.140 0.186
H10 1.502 0.180 1.031 -0.015 -0.040 -0.019
H11 -0.986 -0.702 -0.519 -0.437 -0.257 -0.176
H12 0.480 2.058 -0.164 -0.409 -0.449 -0.052
H13 -2.017 1.195 -1.775 -1.336 -0.949 -0.697

Bond to hydrogen, length, relaxed length, force on H away from its neighbour:
C1–H7 1.082 1.091 0.211
C1–H8 1.011 1.088 3.111
C1–H9 1.099 1.091 -0.333
C2–H10 1.084 1.086 -0.042
C3–H11 1.068 1.085 0.526
C4–H12 1.098 1.082 -0.591
C5–H13 1.034 1.079 1.775

## Cl/N=C\C=C/c1ccncc1

Energy above the relaxed shape: 0.395 eV

atom x y z Fx Fy Fz
Cl1 -3.249 3.219 1.267 -0.119 0.308 0.422
N2 -2.773 2.393 -0.144 1.626 -1.201 -0.439
C3 -1.649 1.718 -0.039 -0.765 -0.249 -0.415
C4 -0.735 1.642 1.114 0.232 -1.210 -1.796
C5 0.299 0.768 1.201 -1.010 -0.138 -0.868
C6 0.589 -0.357 0.261 -0.902 0.478 0.669
C7 1.908 -0.620 -0.043 0.866 -1.458 -1.482
C8 2.200 -1.657 -0.961 -1.449 0.410 0.490
N9 1.202 -2.405 -1.506 4.588 -0.443 -0.631
C10 0.011 -2.183 -1.143 -4.237 -0.901 -0.425
C11 -0.400 -1.195 -0.291 1.224 1.526 0.886
H12 -1.394 1.106 -0.954 -0.365 0.959 0.986
H13 -0.857 2.387 1.830 -0.104 1.025 1.190
H14 0.975 0.896 2.017 0.409 -0.033 0.393
H15 2.728 -0.043 0.325 0.216 0.373 0.389
H16 3.211 -1.892 -1.257 -0.018 0.032 -0.034
H17 -0.772 -2.846 -1.597 0.710 0.630 0.442
H18 -1.416 -1.013 -0.069 -0.902 -0.105 0.225

Bond to hydrogen, length, relaxed length, force on H away from its neighbour:
C3–H12 1.130 1.086 -1.400
C4–H13 1.040 1.081 1.565
C5–H14 1.067 1.083 0.556
C7–H15 1.068 1.081 0.501
C8–H16 1.079 1.082 -0.015
C10–H17 1.122 1.082 -1.047
C11–H18 1.056 1.080 0.897

## CC(=O)N/C=C/C=C/F

Energy above the relaxed shape: 2.605 eV

atom x y z Fx Fy Fz
C1 -1.277 -3.136 -0.690 0.854 0.715 3.003
C2 -1.427 -1.706 -0.031 -2.768 -3.344 0.231
O3 -2.341 -1.288 0.654 -0.980 -0.826 0.118
N4 -0.423 -0.969 -0.252 9.839 3.120 -3.622
C5 -0.128 0.339 0.240 -13.854 -9.140 2.443
C6 0.792 1.057 0.103 12.479 8.658 -2.654
C7 0.823 2.439 0.653 0.519 -0.089 -0.809
C8 1.866 3.202 0.409 1.842 3.316 0.056
F9 1.884 4.577 0.912 -0.262 -2.813 -0.981
H10 -0.509 -3.244 -1.440 -0.262 0.292 -0.468
H11 -0.990 -3.842 0.127 0.072 0.693 -0.300
H12 -2.235 -3.471 -0.896 -1.733 -0.534 -1.242
H13 0.459 -1.304 -0.850 -3.018 0.345 1.659
H14 -1.054 0.595 0.782 0.715 0.462 0.036
H15 1.754 0.808 -0.531 -1.922 0.269 1.297
H16 0.032 3.030 1.091 -0.550 -0.823 0.412
H17 2.788 3.088 -0.207 -0.973 -0.298 0.821

Bond to hydrogen, length, relaxed length, force on H away from its neighbour:
C1–H10 1.079 1.088 0.110
C1–H11 1.117 1.089 -0.639
C1–H12 1.036 1.085 2.023
N4–H13 1.117 1.003 -3.375
C5–H14 1.103 1.081 -0.475
C6–H15 1.179 1.085 -2.323
C7–H16 1.080 1.082 0.120
C8–H17 1.115 1.081 -1.228

## N#Cc1ccc(/C=C/[C@@H]2C[C@@H]2C(N)=O)cc1

Energy above the relaxed shape: 0.165 eV

atom x y z Fx Fy Fz
N1 -2.503 -5.020 3.798 -0.002 0.005 -0.004
C2 -2.247 -4.092 3.154 -0.006 -0.006 0.007
C3 -1.929 -2.943 2.359 0.075 -0.115 0.011
C4 -2.749 -1.817 2.397 -0.009 0.027 -0.010
C5 -2.429 -0.709 1.626 0.023 -0.014 -0.009
C6 -1.296 -0.696 0.807 -0.039 -0.016 0.039
C7 -1.011 0.504 0.016 0.024 0.002 -0.015
C8 -0.004 0.646 -0.857 -0.020 0.003 0.008
C9 0.215 1.881 -1.621 -0.029 0.027 0.016
C10 0.815 1.832 -2.994 0.003 0.002 0.006
C11 1.632 2.406 -1.876 -0.008 0.028 -0.010
C12 2.787 1.608 -1.379 0.016 0.016 0.018
N13 3.707 2.316 -0.672 -0.018 0.038 -0.004
O14 2.910 0.414 -1.587 -0.001 -0.028 -0.012
C15 -0.480 -1.835 0.785 0.089 -0.075 -0.024
C16 -0.788 -2.946 1.548 1.514 -2.066 -0.065
H17 -3.628 -1.815 3.025 0.009 -0.007 -0.003
H18 -3.068 0.163 1.658 -0.016 0.017 -0.001
H19 -1.693 1.334 0.167 -0.004 0.000 0.000
H20 0.698 -0.157 -1.038 0.009 -0.009 -0.001
H21 -0.512 2.664 -1.443 0.020 -0.018 -0.006
H22 1.138 0.862 -3.341 0.006 -0.011 -0.006
H23 0.437 2.511 -3.741 -0.002 0.003 -0.002
H24 1.739 3.481 -1.833 0.001 -0.021 0.002
H25 3.542 3.266 -0.403 0.006 -0.026 -0.007
H26 4.464 1.812 -0.249 0.006 -0.008 0.006
H27 0.409 -1.852 0.170 -0.005 0.002 0.001
H28 -0.090 -3.906 1.523 -1.646 2.248 0.066

Bond to hydrogen, length, relaxed length, force on H away from its neighbour:
C4–H17 1.080 1.080 -0.009
C5–H18 1.082 1.082 0.023
C7–H19 1.085 1.085 0.003
C8–H20 1.082 1.082 0.013
C9–H21 1.083 1.083 -0.027
C10–H22 1.080 1.080 0.014
C10–H23 1.078 1.078 0.004
C11–H24 1.081 1.081 -0.021
N13–H25 1.001 1.001 -0.028
N13–H26 1.003 1.003 0.011
C15–H27 1.081 1.081 -0.005
C16–H28 1.187 1.079 -2.787